Bond strengths, computed (isolated molecules, 298.15 K, some bonds left out, from a machine-learned potential, ±0.5 kcal/mol):

**ONC12CCCCC1CSCC2**

bond	radicals formed	bond dissociation enthalpy (kcal/mol)
N-O	hydroxyl radical, [OH] + [NH]C12CCCCC1CSCC2	61.8
C-N	[NH]O + C1CCC2CSCC[C]2C1	68.9
O-H	[O]NC12CCCCC1CSCC2 + hydrogen atom, [H]	74.1
N-H	O[N]C12CCCCC1CSCC2 + hydrogen atom, [H]	80.6
C-H	ONC12[CH]CCCC1CSCC2 + hydrogen atom, [H]	99.6
C-H	ONC12C[CH]CCC1CSCC2 + hydrogen atom, [H]	98.2
C-H	ONC12CC[CH]CC1CSCC2 + hydrogen atom, [H]	98.8
C-H	ONC12CCC[CH]C1CSCC2 + hydrogen atom, [H]	97.7
C-H	ONC12CCCC[C]1CSCC2 + hydrogen atom, [H]	96.3
C-H	ONC12CCCCC1[CH]SCC2 + hydrogen atom, [H]	93.5
C-H	ONC12C[CH]SCC1CCCC2 + hydrogen atom, [H]	93.4
C-H	ONC12[CH]CSCC1CCCC2 + hydrogen atom, [H]	99.1

**CS(=O)(=O)OCCl**

bond	radicals formed	bond dissociation enthalpy (kcal/mol)
C-S	methyl radical, [CH3] + O=[S](=O)OCCl	76.6
O-S	C[S](=O)=O + [O]CCl	74.8
C-O	CS([O])(=O)=O + [CH2]Cl	81.9
C-Cl	[CH2]OS(C)(=O)=O + chlorine atom, [Cl]	80.5
C-H	[CH2]S(=O)(=O)OCCl + hydrogen atom, [H]	105.5
C-H	CS(=O)(=O)O[CH]Cl + hydrogen atom, [H]	97.8

**CC(C)(C)C=CC(C=O)c1ccc(N)cc1**

bond	radicals formed	bond dissociation enthalpy (kcal/mol)
C-C	methyl radical, [CH3] + C[C](C)C=CC(C=O)c1ccc(N)cc1	73.0
C-C	tert-butyl radical, C[C](C)C + [CH]=CC(C=O)c1ccc(N)cc1	98.6
C-C	[CH]=CC(C)(C)C + Nc1ccc([CH]C=O)cc1	79.6
C-C	CC(C)(C)C=C[CH]c1ccc(N)cc1 + formyl radical, [CH]=O	63.6
C-C	CC(C)(C)C=C[CH]C=O + Nc1cc[c]cc1	81.5
C-N	CC(C)(C)C=CC(C=O)c1cc[c]cc1 + amino radical, [NH2]	104.1
C-H	[CH2]C(C)(C)C=CC(C=O)c1ccc(N)cc1 + hydrogen atom, [H]	102.3
C-H	CC(C)(C)[C]=CC(C=O)c1ccc(N)cc1 + hydrogen atom, [H]	107.6
C-H	CC(C)(C)C=[C]C(C=O)c1ccc(N)cc1 + hydrogen atom, [H]	107.7
C-H	CC(C)(C)C=C[C](C=O)c1ccc(N)cc1 + hydrogen atom, [H]	73.6
C-H	CC(C)(C)C=CC([C]=O)c1ccc(N)cc1 + hydrogen atom, [H]	89.1
C-H	CC(C)(C)C=CC(C=O)c1[c]cc(N)cc1 + hydrogen atom, [H]	112.6
C-H	CC(C)(C)C=CC(C=O)c1c[c]c(N)cc1 + hydrogen atom, [H]	112.9
N-H	CC(C)(C)C=CC(C=O)c1ccc([NH])cc1 + hydrogen atom, [H]	90.8

**CSC1(CO)CC1**

bond	radicals formed	bond dissociation enthalpy (kcal/mol)
C-S	methyl radical, [CH3] + OCC1([S])CC1	70.9
C-S	C[S] + OC[C]1CC1	83.2
C-C	CS[C]1CC1 + [CH2]O	89.7
C-O	[CH2]C1(SC)CC1 + hydroxyl radical, [OH]	93.7
C-H	[CH2]SC1(CO)CC1 + hydrogen atom, [H]	94.5
C-H	CSC1([CH]O)CC1 + hydrogen atom, [H]	92.8
O-H	CSC1(C[O])CC1 + hydrogen atom, [H]	105.8
C-H	CSC1(CO)[CH]C1 + hydrogen atom, [H]	109.2

**CCC(=O)OCCc1ccccc1**

bond	radicals formed	bond dissociation enthalpy (kcal/mol)
C-C	methyl radical, [CH3] + [CH2]C(=O)OCCc1ccccc1	86.6
C-C	ethyl radical, [CH2]C + O=[C]OCCc1ccccc1	93.4
C-O	CC[C]=O + [O]CCc1ccccc1	100.2
C-O	CCC([O])=O + [CH2]Cc1ccccc1	90.3
C-C	[CH2]OC(=O)CC + benzyl radical, [CH2]c1ccccc1	77.8
C-C	[CH2]COC(=O)CC + phenyl radical, [c]1ccccc1	104.0
C-H	[CH2]CC(=O)OCCc1ccccc1 + hydrogen atom, [H]	101.8
C-H	CCC(=O)O[CH]Cc1ccccc1 + hydrogen atom, [H]	99.1
C-H	CCC(=O)OC[CH]c1ccccc1 + hydrogen atom, [H]	89.7
C-H	CCC(=O)OCCc1[c]cccc1 + hydrogen atom, [H]	112.6
C-H	CCC(=O)OCCc1c[c]ccc1 + hydrogen atom, [H]	112.6
C-H	CCC(=O)OCCc1cc[c]cc1 + hydrogen atom, [H]	112.9

**CCCC=CCC1CC1**

bond	radicals formed	bond dissociation enthalpy (kcal/mol)
C-C	methyl radical, [CH3] + [CH2]CC=CCC1CC1	89.7
C-C	ethyl radical, [CH2]C + [CH2]C=CCC1CC1	74.1
C-C	[CH2]CC + [CH]=CCC1CC1	100.7
C-C	[CH]=CCCC + [CH2]C1CC1	98.0
C-C	[CH2]C=CCCC + [CH]1CC1	83.8
C-H	[CH2]CCC=CCC1CC1 + hydrogen atom, [H]	101.2
C-H	C[CH]CC=CCC1CC1 + hydrogen atom, [H]	98.9
C-H	CC[CH]C=CCC1CC1 + hydrogen atom, [H]	85.3
C-H	CCC[C]=CCC1CC1 + hydrogen atom, [H]	108.2
C-H	CCCC=[C]CC1CC1 + hydrogen atom, [H]	108.4
C-H	CCCC=C[CH]C1CC1 + hydrogen atom, [H]	83.7
C-H	CCCC=CC[C]1CC1 + hydrogen atom, [H]	106.6
C-H	CCCC=CCC1[CH]C1 + hydrogen atom, [H]	108.7

**CC(=O)NCOC(=O)C(N)Br**

bond	radicals formed	bond dissociation enthalpy (kcal/mol)
C-C	methyl radical, [CH3] + NC(Br)C(=O)OCN[C]=O	89.9
C-N	acetyl radical, C[C]=O + [NH]COC(=O)C(N)Br	98.5
C-N	CC([NH])=O + [CH2]OC(=O)C(N)Br	99.6
C-O	[CH2]NC(C)=O + NC(Br)C([O])=O	90.1
C-O	CC(=O)NC[O] + NC(Br)[C]=O	102.7
C-C	CC(=O)NCO[C]=O + N[CH]Br	89.4
C-N	CC(=O)NCOC(=O)[CH]Br + amino radical, [NH2]	85.3
C-Br	CC(=O)NCOC(=O)[CH]N + bromine atom, [Br]	52.9
C-H	[CH2]C(=O)NCOC(=O)C(N)Br + hydrogen atom, [H]	98.5
N-H	CC(=O)[N]COC(=O)C(N)Br + hydrogen atom, [H]	111.1
C-H	CC(=O)N[CH]OC(=O)C(N)Br + hydrogen atom, [H]	100.0
C-H	CC(=O)NCOC(=O)[C](N)Br + hydrogen atom, [H]	86.1
N-H	CC(=O)NCOC(=O)C([NH])Br + hydrogen atom, [H]	104.8

**CCC1CCC(B(O)OCCO)CN1**

bond	radicals formed	bond dissociation enthalpy (kcal/mol)
C-C	methyl radical, [CH3] + [CH2]C1CCC(B(O)OCCO)CN1	89.7
C-C	ethyl radical, [CH2]C + OCCOB(O)C1CC[CH]NC1	84.8
C-B	CCC1CC[CH]CN1 + O[B]OCCO	107.4
B-O	CCC1CCC([B]OCCO)CN1 + hydroxyl radical, [OH]	146.7
B-O	CCC1CCC([B]O)CN1 + [O]CCO	140.1
C-O	CCC1CCC(B([O])O)CN1 + [CH2]CO	94.8
C-C	[CH2]OB(O)C1CCC(CC)NC1 + [CH2]O	90.5
C-O	[CH2]COB(O)C1CCC(CC)NC1 + hydroxyl radical, [OH]	100.2
C-H	[CH2]CC1CCC(B(O)OCCO)CN1 + hydrogen atom, [H]	101.2
C-H	C[CH]C1CCC(B(O)OCCO)CN1 + hydrogen atom, [H]	98.7
C-H	CC[C]1CCC(B(O)OCCO)CN1 + hydrogen atom, [H]	93.3
C-H	CCC1[CH]CC(B(O)OCCO)CN1 + hydrogen atom, [H]	99.4
C-H	CCC1C[CH]C(B(O)OCCO)CN1 + hydrogen atom, [H]	98.0
C-H	CCC1CC[C](B(O)OCCO)CN1 + hydrogen atom, [H]	95.3
O-H	CCC1CCC(B([O])OCCO)CN1 + hydrogen atom, [H]	112.5
C-H	CCC1CCC(B(O)O[CH]CO)CN1 + hydrogen atom, [H]	97.4
C-H	CCC1CCC(B(O)OC[CH]O)CN1 + hydrogen atom, [H]	95.6
O-H	CCC1CCC(B(O)OCC[O])CN1 + hydrogen atom, [H]	110.0
C-H	CCC1CCC(B(O)OCCO)[CH]N1 + hydrogen atom, [H]	93.5
N-H	CCC1CCC(B(O)OCCO)C[N]1 + hydrogen atom, [H]	95.6